Proton affinities of C=CC1CCCC(F)N1, calculated (gas phase, 298.15 K, from a machine-learned potential, ±0.5 kcal/mol):

ion formed: atom | proton affinity (kcal/mol)
C=CC1CCCC(F)[NH2+]1: N | 217.7